**Bond lengths and angles of O=S(=O)(N[C@@H]1OCC[C@@H]2CCO[C@H]21)c1ncc[nH]1 (calculated, isolated molecules, atoms numbered as in the SMILES, hydrogens last)**

bond: length (Å)
O1=S2: 1.420
S2=O3: 1.424
S2-N4: 1.637
N4-C5: 1.430
C5-O6: 1.418
O6-C7: 1.427
C7-C8: 1.529
C8-C9: 1.514
C9-C10: 1.521
C10-C11: 1.538
C11-O12: 1.449
O12-C13: 1.418
S2-C14: 1.759
C14:N15: 1.311
N15:C16: 1.371
C16:C17: 1.371
C17:N18: 1.368
C13-C5: 1.510
N18:C14: 1.358
C13-C9: 1.511

angle: value (degrees)
O1-S2-O3: 122.2
O1-S2-N4: 107.6
O1-S2-C14: 108.3
O3-S2-N4: 108.1
O3-S2-C14: 107.8
N4-S2-C14: 100.8
S2-N4-C5: 122.7
N4-C5-O6: 108.9
N4-C5-C13: 112.2
O6-C5-C13: 106.4
C5-O6-C7: 113.5
O6-C7-C8: 112.7
C7-C8-C9: 106.8
C8-C9-C10: 123.1